Reaction enthalpies from bond strengths, computed (gas phase, 298.15 K, bond dissociation enthalpies in kJ/mol, ±2 kJ/mol)

O=C(O)CC(=O)OCF + OO -> O=C(CO)OCF + O=C(O)O; broken C-C in O=C(O)CC(=O)OCF 359.3, O-O in OO 209.5; formed C-O in O=C(CO)OCF 377.5, C-O in O=C(O)O 465.2; ΔH 568.8 - 842.7 = -273.9 kJ/mol

OC=CCBr + [H][H] -> CC=CO + Br; broken C-Br in OC=CCBr 231.9, H-H in [H][H] 435.4; formed C-H in CC=CO 357.1, Br-H in Br 364.7; ΔH 667.3 - 721.8 = -54.5 kJ/mol

FC(F)CCl + CCl -> C + FC(F)(Cl)CCl; broken H-C in FC(F)CCl 421.3, C-Cl in CCl 349.7; formed H-C in C 438.0, C-Cl in FC(F)(Cl)CCl 352.5; ΔH 771.0 - 790.5 = -19.5 kJ/mol

CCc1cc(F)no1 + Br -> Fc1cc(CCBr)on1 + [H][H]; broken C-H in CCc1cc(F)no1 428.7, Br-H in Br 364.7; formed C-Br in Fc1cc(CCBr)on1 297.0, H-H in [H][H] 435.4; ΔH 793.4 - 732.4 = 61.0 kJ/mol

c1cc(C2CC2)on1 + F -> Fc1ccno1 + C1CC1; broken C-C in c1cc(C2CC2)on1 505.4, F-H in F 570.3; formed C-F in Fc1ccno1 540.1, C-H in C1CC1 454.7; ΔH 1075.7 - 994.8 = 80.9 kJ/mol